## Computed isomers of C9H10ClNO (isolated molecules, 298.15 K, machine-learned potential, ±0.2 kcal/mol)

| isomer | ΔH relative to the lowest isomer listed (kcal/mol) |
| --- | --- |
| N/C=C\[C@H](O)c1ccc(Cl)cc1 | 0.1 |
| N/C=C/[C@H](O)c1ccc(Cl)cc1 | 0.0 |